Tautomeric equilibria (computed, gas phase, 298.15 K, ±1.7 to 4 kJ/mol):

{"tautomer_a": "CCC1CC(NC(=O)N=c2[nH]cn[nH]2)([Si](C)(C)C)C1", "tautomer_b": "CCC1CC(NC(=O)Nc2nc[nH]n2)([Si](C)(C)C)C1", "delta_h_a_to_b_kj_per_mol": -19, "delta_g_a_to_b_kj_per_mol": -20, "b_at_equilibrium": ">99"}
{"tautomer_a": "CCC1CC(N=C(O)N=c2nc[nH][nH]2)([Si](C)(C)C)C1", "tautomer_b": "CCC1CC(NC(=O)Nc2nc[nH]n2)([Si](C)(C)C)C1", "delta_h_a_to_b_kj_per_mol": -147, "delta_g_a_to_b_kj_per_mol": -149, "b_at_equilibrium": ">99"}
{"tautomer_a": "CCC1CC(NC(O)=Nc2nnc[nH]2)([Si](C)(C)C)C1", "tautomer_b": "CCC1CC(NC(=O)Nc2nc[nH]n2)([Si](C)(C)C)C1", "delta_h_a_to_b_kj_per_mol": -44, "delta_g_a_to_b_kj_per_mol": -46, "b_at_equilibrium": ">99"}
{"tautomer_a": "CCC1CC(NC(=O)Nc2nnc[nH]2)([Si](C)(C)C)C1", "tautomer_b": "CCC1CC(NC(=O)Nc2nc[nH]n2)([Si](C)(C)C)C1", "delta_h_a_to_b_kj_per_mol": -26, "delta_g_a_to_b_kj_per_mol": -24, "b_at_equilibrium": ">99"}
{"tautomer_a": "CC(C)=C1C=C([N+](=O)[O-])NC(Br)=N1", "tautomer_b": "CC(C)c1cc([N+](=O)[O-])nc(Br)n1", "delta_h_a_to_b_kj_per_mol": -54, "delta_g_a_to_b_kj_per_mol": -48, "b_at_equilibrium": ">99"}
{"tautomer_a": "CC(C)=C1C=C([N+](=O)[O-])N=C(Br)N1", "tautomer_b": "CC(C)c1cc([N+](=O)[O-])nc(Br)n1", "delta_h_a_to_b_kj_per_mol": -59, "delta_g_a_to_b_kj_per_mol": -56, "b_at_equilibrium": ">99"}
{"tautomer_a": "N=C(O)N(O)C1(NS(=O)(=O)c2ccccc2)CC(NN)NC1F", "tautomer_b": "NNC1CC(NS(=O)(=O)c2ccccc2)(N(O)C(N)=O)C(F)N1", "delta_h_a_to_b_kj_per_mol": -73, "delta_g_a_to_b_kj_per_mol": -75, "b_at_equilibrium": ">99"}
{"tautomer_a": "OC(C=Cc1ccccc1)=C(O)Cc1cccs1", "tautomer_b": "O=C(CCc1ccccc1)C(=O)Cc1cccs1", "delta_h_a_to_b_kj_per_mol": -52, "delta_g_a_to_b_kj_per_mol": -52, "b_at_equilibrium": ">99"}
{"tautomer_a": "O=C(C=Cc1ccccc1)C(O)Cc1cccs1", "tautomer_b": "O=C(CCc1ccccc1)C(=O)Cc1cccs1", "delta_h_a_to_b_kj_per_mol": -19, "delta_g_a_to_b_kj_per_mol": -20, "b_at_equilibrium": ">99"}
{"tautomer_a": "O=C(CCc1ccccc1)C(O)=Cc1cccs1", "tautomer_b": "O=C(CCc1ccccc1)C(=O)Cc1cccs1", "delta_h_a_to_b_kj_per_mol": 8, "delta_g_a_to_b_kj_per_mol": 8, "b_at_equilibrium": 3}
{"tautomer_a": "O=C(Cc1cccs1)C(O)=CCc1ccccc1", "tautomer_b": "O=C(CCc1ccccc1)C(=O)Cc1cccs1", "delta_h_a_to_b_kj_per_mol": -14, "delta_g_a_to_b_kj_per_mol": -15, "b_at_equilibrium": ">99"}
{"tautomer_a": "CSC=C(O)c1cccc(C)c1", "tautomer_b": "CSCC(=O)c1cccc(C)c1", "delta_h_a_to_b_kj_per_mol": -27, "delta_g_a_to_b_kj_per_mol": -27, "b_at_equilibrium": ">99"}
{"tautomer_a": "C1COc2n[nH]nc2C1", "tautomer_b": "C1COc2nn[nH]c2C1", "delta_h_a_to_b_kj_per_mol": 22, "delta_g_a_to_b_kj_per_mol": 22, "b_at_equilibrium": "<1"}
{"tautomer_a": "C1COc2[nH]nnc2C1", "tautomer_b": "C1COc2nn[nH]c2C1", "delta_h_a_to_b_kj_per_mol": 1, "delta_g_a_to_b_kj_per_mol": 2, "b_at_equilibrium": 35}